# Effects of one substituent (computed, isolated molecules, 298.15 K, ±0.6 kcal/mol)

## Bond dissociation enthalpy

substituent	molecule	product	bond dissociation enthalpy (kcal/mol)
acetamido	CC(=O)Nc1cccc(NCS)c1	CC(=O)Nc1cccc(N[CH]S)c1 + [H]	89.0
fluoro	Fc1cccc(NCS)c1	Fc1cccc(N[CH]S)c1 + [H]	89.2
mercapto	SCNc1cccc(S)c1	S[CH]Nc1cccc(S)c1 + [H]	89.2
ethynyl	C#Cc1cccc(NCS)c1	C#Cc1cccc(N[CH]S)c1 + [H]	89.3
hydroxymethyl	OCc1cccc(NCS)c1	OCc1cccc(N[CH]S)c1 + [H]	89.5
methylsulfonyl	CS(=O)(=O)c1cccc(NCS)c1	CS(=O)(=O)c1cccc(N[CH]S)c1 + [H]	89.7
benzyl	SCNc1cccc(Cc2ccccc2)c1	S[CH]Nc1cccc(Cc2ccccc2)c1 + [H]	90.2
acetoxy	CC(=O)Oc1cccc(NCS)c1	CC(=O)Oc1cccc(N[CH]S)c1 + [H]	90.2

## Hydrolysis of the C(=O)-N bond with O

substituent	molecule	product	reaction enthalpy (kcal/mol)
carboxy	O=C(CC1CC1)Nc1cccc(C(=O)O)c1	Nc1cccc(C(=O)O)c1 + O=C(O)CC1CC1	2.0
cyano	N#Cc1cccc(NC(=O)CC2CC2)c1	N#Cc1cccc(N)c1 + O=C(O)CC1CC1	2.4
bromo	O=C(CC1CC1)Nc1cccc(Br)c1	Nc1cccc(Br)c1 + O=C(O)CC1CC1	2.5
fluoro	O=C(CC1CC1)Nc1cccc(F)c1	Nc1cccc(F)c1 + O=C(O)CC1CC1	2.6
acetoxy	CC(=O)Oc1cccc(NC(=O)CC2CC2)c1	CC(=O)Oc1cccc(N)c1 + O=C(O)CC1CC1	2.6
methyl	Cc1cccc(NC(=O)CC2CC2)c1	Cc1cccc(N)c1 + O=C(O)CC1CC1	2.9
vinyl	C=Cc1cccc(NC(=O)CC2CC2)c1	C=Cc1cccc(N)c1 + O=C(O)CC1CC1	3.1
hydroxy	O=C(CC1CC1)Nc1cccc(O)c1	Nc1cccc(O)c1 + O=C(O)CC1CC1	3.4

## Proton affinity

substituent	molecule	product	proton affinity (kcal/mol)
bromo	O=C(NC(S)Br)c1ccccc1	[OH+]=C(NC(S)Br)c1ccccc1	209.1
hydroxy	O=C(NC(O)S)c1ccccc1	OC(S)NC(=[OH+])c1ccccc1	211.2
methylsulfonyl	CS(=O)(=O)C(S)NC(=O)c1ccccc1	CS(=O)(=O)C(S)NC(=[OH+])c1ccccc1	211.5
carboxy	O=C(NC(S)C(=O)O)c1ccccc1	O=C(O)C(S)NC(=[OH+])c1ccccc1	213.4
vinyl	C=CC(S)NC(=O)c1ccccc1	C=CC(S)NC(=[OH+])c1ccccc1	214.6
methylthio	CSC(S)NC(=O)c1ccccc1	CSC(S)NC(=[OH+])c1ccccc1	216.5
methoxycarbonyl	COC(=O)C(S)NC(=O)c1ccccc1	COC(=O)C(S)NC(=[OH+])c1ccccc1	216.8
phenyl	O=C(NC(S)c1ccccc1)c1ccccc1	[OH+]=C(NC(S)c1ccccc1)c1ccccc1	217.9